Conformers, computed (gas phase, atoms numbered as in the SMILES, hydrogens last, ±0.1 kcal/mol):

CC(=O)NC/C=N/O:

| conformer | shape | energy above the lowest (kcal/mol) |
| --- | --- | --- |
| 1 | C1-C2-N4-C5 180°; C2-N4-C5-C6 -180°; N4-C5-C6-N7 0°; C6-N7-O8-H16 180° | 0.00 |
| 2 | C1-C2-N4-C5 177°; C2-N4-C5-C6 -81°; N4-C5-C6-N7 -118°; C6-N7-O8-H16 179° | 0.67 |
| 3 | C1-C2-N4-C5 178°; C2-N4-C5-C6 -83°; N4-C5-C6-N7 -120°; C6-N7-O8-H16 179° | 0.68 |
| 4 | C1-C2-N4-C5 -174°; C2-N4-C5-C6 80°; N4-C5-C6-N7 117°; C6-N7-O8-H16 -179° | 0.69 |

CC(=O)NC/C=N\O:

| conformer | shape | energy above the lowest (kcal/mol) |
| --- | --- | --- |
| 1 | C1-C2-N4-C5 -174°; C2-N4-C5-C6 86°; N4-C5-C6-N7 66°; C6-N7-O8-H16 178° | 0.00 |
| 2 | C1-C2-N4-C5 -172°; C2-N4-C5-C6 80°; N4-C5-C6-N7 67°; C6-N7-O8-H16 178° | 0.02 |
| 3 | C1-C2-N4-C5 -179°; C2-N4-C5-C6 -77°; N4-C5-C6-N7 -159°; C6-N7-O8-H16 179° | 0.63 |
| 4 | C1-C2-N4-C5 7°; C2-N4-C5-C6 78°; N4-C5-C6-N7 -173°; C6-N7-O8-H16 179° | 3.04 |

CC(=O)O/C(C)=N/O:

| conformer | shape | energy above the lowest (kcal/mol) |
| --- | --- | --- |
| 1 | C1-C2-O4-C5 178°; C2-O4-C5-C6 -66°; C5-N7-O8-H15 -180° | 0.00 |
| 2 | C1-C2-O4-C5 27°; C2-O4-C5-C6 -142°; C5-N7-O8-H15 -176° | 3.79 |

CC(=O)O/C(CC#N)=N\O:

| conformer | shape | energy above the lowest (kcal/mol) |
| --- | --- | --- |
| 1 | C1-C2-O4-C5 -171°; C2-O4-C5-C6 54°; O4-C5-C6-C7 40°; C5-N9-O10-H16 -179° | 0.00 |
| 2 | C1-C2-O4-C5 171°; C2-O4-C5-C6 99°; O4-C5-C6-C7 174°; C5-N9-O10-H16 178° | 1.26 |
| 3 | C1-C2-O4-C5 -168°; C2-O4-C5-C6 49°; O4-C5-C6-C7 38°; C5-N9-O10-H16 -2° | 2.20 |

CC(=O)O/C(C[C@@H]1CO1)=N/O:

| conformer | shape | energy above the lowest (kcal/mol) |
| --- | --- | --- |
| 1 | C1-C2-O4-C5 178°; C2-O4-C5-C6 -69°; O4-C5-C6-C7 -91°; C5-C6-C7-C8 149°; C5-N10-O11-H20 177° | 0.00 |
| 2 | C1-C2-O4-C5 -178°; C2-O4-C5-C6 71°; O4-C5-C6-C7 23°; C5-C6-C7-C8 -101°; C5-N10-O11-H20 178° | 0.02 |
| 3 | C1-C2-O4-C5 -179°; C2-O4-C5-C6 74°; O4-C5-C6-C7 94°; C5-C6-C7-C8 -91°; C5-N10-O11-H20 -177° | 0.20 |
| 4 | C1-C2-O4-C5 -178°; C2-O4-C5-C6 71°; O4-C5-C6-C7 10°; C5-C6-C7-C8 139°; C5-N10-O11-H20 178° | 0.20 |
| 5 | C1-C2-O4-C5 179°; C2-O4-C5-C6 -77°; O4-C5-C6-C7 -78°; C5-C6-C7-C8 -95°; C5-N10-O11-H20 177° | 0.25 |

CC(=O)O/C(C[C@@H]1CO1)=N\O:

| conformer | shape | energy above the lowest (kcal/mol) |
| --- | --- | --- |
| 1 | C1-C2-O4-C5 166°; C2-O4-C5-C6 -61°; O4-C5-C6-C7 -48°; C5-C6-C7-C8 144°; C5-N10-O11-H20 -179° | 0.00 |
| 2 | C1-C2-O4-C5 180°; C2-O4-C5-C6 99°; O4-C5-C6-C7 -62°; C5-C6-C7-C8 148°; C5-N10-O11-H20 178° | 0.10 |
| 3 | C1-C2-O4-C5 -165°; C2-O4-C5-C6 50°; O4-C5-C6-C7 52°; C5-C6-C7-C8 17°; C5-N10-O11-H20 178° | 0.76 |
| 4 | C1-C2-O4-C5 169°; C2-O4-C5-C6 110°; O4-C5-C6-C7 -67°; C5-C6-C7-C8 -93°; C5-N10-O11-H20 179° | 0.92 |
| 5 | C1-C2-O4-C5 -173°; C2-O4-C5-C6 -99°; O4-C5-C6-C7 -177°; C5-C6-C7-C8 -93°; C5-N10-O11-H20 -178° | 0.93 |